Electron affinities of radicals, calculated (isolated molecules, 298.15 K, machine-learned potential, ±2 kJ/mol)

| radical | anion | electron affinity (kJ/mol) |
| --- | --- | --- |
| C[N]c1nn(C)cc1C | C[N-]c1nn(C)cc1C | 118 |
| CNc1nnc(N[O])o1 | CNc1nnc(N[O-])o1 | 133 |
| CNc1nnc([N]O)o1 | CNc1nnc([N-]O)o1 | 182 |
| C[N]c1nn[nH]n1 | C[N-]c1nn[nH]n1 | 192 |
| C[N]c1nnc(S)[nH]1 | C[N-]c1nnc(S)[nH]1 | 195 |
| C[N]c1nnc(NO)o1 | C[N-]c1nnc(NO)o1 | 221 |
| C[N]c1nn(C#N)cc1CN | C[N-]c1nn(C#N)cc1CN | 233 |
| CNc1nnc([S])[nH]1 | CNc1nnc([S-])[nH]1 | 239 |
| C[N]c1nnc(F)o1 | C[N-]c1nnc(F)o1 | 240 |
| CNC1=NN=C(S)[N]1 | CNc1nnc(S)[n-]1 | 242 |
| C[N]c1nncc(O)n1 | C[N-]c1nncc(O)n1 | 258 |
| CNC1=N[N]N=N1 | CNc1nn[n-]n1 | 299 |
| CNc1nncc([O])n1 | CNc1nncc([O-])n1 | 325 |